Conformers (computed, gas phase, atoms numbered as in the SMILES, hydrogens last, ±0.1 kcal/mol):

O=C(O)c1[nH]ccc1Cc1c[nH]nn1

conformer,shape,ΔE (kcal/mol)
1,O1-C2-O3-H15 157°; O1-C2-C4-N5 -16°; C7-C8-C9-C10 -102°; C8-C9-C10-C11 112°; hydrogen bond O3-H···N14 1.78 Å,0.00
2,O1-C2-O3-H15 0°; O1-C2-C4-N5 177°; C7-C8-C9-C10 -96°; C8-C9-C10-C11 -85°,0.20
3,O1-C2-O3-H15 2°; O1-C2-C4-N5 3°; C7-C8-C9-C10 87°; C8-C9-C10-C11 88°,0.84
4,O1-C2-O3-H15 -1°; O1-C2-C4-N5 -2°; C7-C8-C9-C10 -62°; C8-C9-C10-C11 -101°,1.11
5,O1-C2-O3-H15 0°; O1-C2-C4-N5 -178°; C7-C8-C9-C10 62°; C8-C9-C10-C11 104°,1.18

O=C(O)c1[nH]cnc1CCl

conformer,shape,ΔE (kcal/mol)
1,O1-C2-O3-H11 1°; O1-C2-C4-N5 0°; N7-C8-C9-Cl10 -92°,0.00
2,O1-C2-O3-H11 0°; O1-C2-C4-N5 178°; N7-C8-C9-Cl10 85°,0.98
3,O1-C2-O3-H11 166°; O1-C2-C4-N5 -12°; N7-C8-C9-Cl10 -118°,2.66

O=C(O)c1[nH]nc(F)c1NCSc1nnno1

conformer,shape,ΔE (kcal/mol)
1,O1-C2-O3-H18 1°; O1-C2-C4-N5 0°; C7-C9-N10-C11 -35°; C9-N10-C11-S12 -60°; N10-C11-S12-C13 -65°,0.00
2,O1-C2-O3-H18 0°; O1-C2-C4-N5 179°; C7-C9-N10-C11 -33°; C9-N10-C11-S12 -61°; N10-C11-S12-C13 -66°; hydrogen bond N10-H···O1 2.27 Å,0.29
3,O1-C2-O3-H18 0°; O1-C2-C4-N5 179°; C7-C9-N10-C11 -32°; C9-N10-C11-S12 -64°; N10-C11-S12-C13 177°; hydrogen bond N10-H···O1 2.22 Å,3.56

O=C(O)c1[nH]ncc1NS(=O)(=O)[C@H]1CCC[C@H]2CO[C@@H]21

conformer,shape,ΔE (kcal/mol)
1,O1-C2-O3-H21 0°; O1-C2-C4-N5 179°; C7-C8-N9-S10 42°; C8-N9-S10-O11 -172°; N9-S10-C13-C14 -177°; S10 on C13 equatorial; C18 on C17 equatorial; O19 on C20 equatorial; hydrogen bond N9-H···O1 2.18 Å,0.00
2,O1-C2-O3-H21 -1°; O1-C2-C4-N5 -2°; C7-C8-N9-S10 45°; C8-N9-S10-O11 -41°; N9-S10-C13-C14 -175°; S10 on C13 equatorial; C18 on C17 equatorial; O19 on C20 equatorial,0.86
3,O1-C2-O3-H21 -1°; O1-C2-C4-N5 -1°; C7-C8-N9-S10 30°; C8-N9-S10-O11 16°; N9-S10-C13-C14 -63°; S10 on C13 equatorial; C18 on C17 equatorial; O19 on C20 equatorial,2.60
4,O1-C2-O3-H21 1°; O1-C2-C4-N5 -1°; C7-C8-N9-S10 39°; C8-N9-S10-O11 -54°; N9-S10-C13-C14 60°; S10 on C13 equatorial; C18 on C17 equatorial; O19 on C20 equatorial,3.14
5,O1-C2-O3-H21 -1°; O1-C2-C4-N5 1°; C7-C8-N9-S10 3°; C8-N9-S10-O11 21°; N9-S10-C13-C14 61°; S10 on C13 equatorial; C18 on C17 equatorial; O19 on C20 equatorial,4.36